## Bond dissociation enthalpy by substituent (calculated, gas phase, 298.15 K, ±2 kJ/mol)

{"substituent": "fluoro", "molecule": "CC(=O)NCNC(=O)OCF", "product": "CC(=O)N[CH]NC(=O)OCF + [H]", "bond_dissociation_enthalpy_kj_per_mol": 394}
{"substituent": "methoxycarbonyl", "molecule": "COC(=O)COC(=O)NCNC(C)=O", "product": "COC(=O)COC(=O)N[CH]NC(C)=O + [H]", "bond_dissociation_enthalpy_kj_per_mol": 395}
{"substituent": "trifluoromethyl", "molecule": "CC(=O)NCNC(=O)OCC(F)(F)F", "product": "CC(=O)N[CH]NC(=O)OCC(F)(F)F + [H]", "bond_dissociation_enthalpy_kj_per_mol": 395}
{"substituent": "methoxy", "molecule": "COCOC(=O)NCNC(C)=O", "product": "COCOC(=O)N[CH]NC(C)=O + [H]", "bond_dissociation_enthalpy_kj_per_mol": 396}
{"substituent": "hydroxymethyl", "molecule": "CC(=O)NCNC(=O)OCCO", "product": "CC(=O)N[CH]NC(=O)OCCO + [H]", "bond_dissociation_enthalpy_kj_per_mol": 401}
{"substituent": "methyl", "molecule": "CCOC(=O)NCNC(C)=O", "product": "CCOC(=O)N[CH]NC(C)=O + [H]", "bond_dissociation_enthalpy_kj_per_mol": 410}
{"substituent": "phenyl", "molecule": "CC(=O)NCNC(=O)OCc1ccccc1", "product": "CC(=O)N[CH]NC(=O)OCc1ccccc1 + [H]", "bond_dissociation_enthalpy_kj_per_mol": 411}
{"substituent": "ethyl", "molecule": "CCCOC(=O)NCNC(C)=O", "product": "CCCOC(=O)N[CH]NC(C)=O + [H]", "bond_dissociation_enthalpy_kj_per_mol": 411}